# Proton affinities, calculated (isolated molecules, 298.15 K, ±0.02 eV)

## O=C(O)CC1C(=O)OCC1Cc1ccccc1

ion formed: atom; proton affinity (eV)
O=C(O)CC1C(=[OH+])OCC1Cc1ccccc1: O; 9.356
O=C(O)CC1C(=O)[OH+]CC1Cc1ccccc1: O; 8.318

## Brc1ccc2ccccc2n1

Brc1ccc2ccccc2[nH+]1: N; 9.619

## CS(=O)CC(=O)C(=O)CC=O

CS(=[OH+])CC(=O)C(=O)CC=O: O; 9.362

## C=CC(=C)O

C=CC(=C)[OH2+]: O; 7.624